Distorted molecules, calculated positions (Å), displacements from the relaxed shape (Å), forces (kJ/mol/Å, ±0.9) and work on the way back, half of force times distance (kJ/mol). Atoms in the order of the SMILES, hydrogens last

C[S@](=O)C(=O)/C=C/[C@H](O)CCO

24
positions, displacements, forces, work
C 0.180 -4.408 -1.072 -0.005 -0.012 -0.020 112.8 71.3 46.8 1.2
S 0.354 -3.360 0.406 -0.010 0.033 -0.027 43.2 -72.6 22.3 1.7
O -0.988 -2.867 0.760 0.003 0.011 0.000 -56.1 23.8 1.4 0.0
C 1.438 -2.122 -0.417 -0.021 0.027 0.016 153.7 -37.4 -108.3 3.0
O 2.506 -2.602 -0.806 0.001 0.018 0.006 -128.5 45.9 57.3 -0.5
C 1.106 -0.710 -0.574 0.006 0.031 -0.012 -5.8 -118.0 30.8 2.0
C -0.047 -0.210 -0.143 0.001 -0.005 -0.020 -104.8 69.4 30.5 0.5
C -0.344 1.267 -0.274 0.027 0.022 -0.012 -103.3 -64.7 14.4 2.2
O 0.644 1.937 -1.035 -0.007 0.047 -0.047 9.6 -265.0 19.1 6.7
C -0.603 1.831 1.142 -0.021 -0.039 0.023 284.4 306.4 -177.9 11.0
C -1.108 3.310 1.075 -0.023 0.009 0.030 43.3 -106.4 -118.8 2.8
O -0.215 4.186 0.390 -0.045 0.011 0.011 115.3 18.1 59.4 2.2
H -0.373 -5.268 -0.792 0.008 0.007 -0.037 -39.2 -70.5 37.5 1.1
H 1.194 -4.652 -1.396 0.021 0.019 0.013 -24.0 -1.6 -6.1 0.3
H -0.359 -3.835 -1.786 0.009 -0.011 0.007 -39.1 40.6 -73.4 0.7
H 1.851 -0.129 -1.071 0.009 0.000 -0.014 31.0 38.8 -15.3 -0.2
H -0.831 -0.852 0.338 -0.041 -0.028 -0.026 91.2 69.6 -48.6 2.2
H -1.319 1.345 -0.791 0.004 0.032 0.018 17.1 -5.7 -7.2 0.1
H 0.520 2.829 -0.850 -0.006 -0.009 0.011 -22.3 253.2 37.0 0.9
H 0.369 1.824 1.672 0.008 -0.002 0.002 -49.8 -14.8 4.0 0.2
H -1.308 1.297 1.639 0.005 0.022 -0.032 -187.4 -179.8 140.3 4.7
H -1.293 3.696 2.050 0.015 0.016 0.006 -42.5 17.9 75.6 -0.1
H -1.997 3.334 0.439 0.006 -0.012 -0.021 -13.2 2.2 41.7 0.5
H 0.555 4.369 0.974 -0.010 0.023 0.003 -85.6 -20.9 -62.7 -0.1

Sum of the work: 42.9 kJ/mol. Energy above the relaxed shape: 42.1 kJ/mol

C[Si](C)(C)C/N=C/C=O

22
positions, displacements, forces, work
C -0.909 2.549 -0.430 -0.017 -0.036 -0.020 20.2 -38.8 -82.8 -1.4
Si -0.395 0.779 -0.535 0.014 -0.009 0.007 52.9 -13.1 -30.4 -0.3
C -1.796 -0.262 -0.021 0.030 0.051 0.012 -51.8 -246.4 72.1 6.6
C 0.112 0.325 -2.296 -0.050 -0.049 -0.031 57.4 368.0 151.4 12.8
C 1.094 0.462 0.695 0.063 -0.043 0.030 -127.8 212.3 -141.3 10.7
N 1.470 -0.893 0.583 0.040 -0.013 -0.049 -68.3 -39.6 260.2 7.5
C 1.111 -1.547 1.638 -0.007 0.073 0.020 206.9 -369.1 -273.6 16.9
C 1.468 -3.059 1.576 -0.008 -0.004 0.015 51.6 303.0 -321.0 3.2
O 1.219 -3.865 2.379 0.006 -0.032 -0.070 -87.4 -212.6 287.3 6.9
H -0.055 3.143 -0.636 0.000 -0.096 0.025 82.9 78.9 -22.8 4.1
H -1.675 2.841 -1.127 0.033 0.025 -0.030 -25.9 -14.6 -48.2 -0.1
H -1.271 2.835 0.509 -0.045 0.000 -0.088 -42.9 25.2 156.7 5.9
H -2.171 -0.115 1.022 -0.040 0.004 0.026 32.0 -1.9 -75.4 1.6
H -1.490 -1.375 -0.107 0.066 -0.009 0.005 -39.9 153.3 25.1 1.9
H -2.648 -0.182 -0.703 0.045 -0.038 -0.030 7.2 20.6 8.2 0.4
H 0.951 1.028 -2.513 -0.025 -0.001 0.065 -53.1 -8.9 -6.4 -0.5
H -0.642 0.507 -3.016 0.008 0.023 -0.031 -70.4 -24.6 -70.4 -0.5
H 0.594 -0.562 -2.310 0.071 0.092 0.004 87.8 -313.6 -33.4 11.4
H 1.899 1.100 0.343 0.031 -0.015 0.023 20.3 15.3 -5.9 -0.1
H 0.729 0.874 1.663 -0.015 0.033 -0.007 40.2 -66.2 -15.2 1.3
H 0.598 -1.309 2.507 -0.005 -0.042 -0.009 -92.8 135.6 146.0 3.3
H 1.956 -3.355 0.614 -0.047 0.005 -0.029 0.9 37.2 19.7 0.2

Sum of the work: 91.9 kJ/mol. Energy above the relaxed shape: 93.4 kJ/mol

CN(C)[C@H]1CC[C@@H](O)C1

24
positions, displacements, forces, work
C -2.059 -0.650 0.703 0.000 0.000 0.000 -0.1 1.5 2.7 0.0
N -0.641 -0.775 0.386 0.000 0.000 0.000 3.4 5.0 -2.9 0.0
C -0.089 -1.882 1.156 0.000 0.000 0.000 -2.6 0.7 0.3 0.0
C 0.057 0.495 0.662 0.000 0.000 0.000 -9.5 3.3 48.8 0.0
C 1.564 0.404 0.405 0.000 0.000 0.000 18.4 -10.6 20.7 0.0
C 1.708 0.458 -1.126 0.000 0.000 0.000 19.0 -80.4 60.4 0.0
C 0.368 0.982 -1.578 -0.017 -0.080 0.071 87.2 421.5 -390.6 31.5
O -0.402 0.105 -2.339 0.000 0.000 0.000 -25.7 -86.2 60.4 0.0
C -0.324 1.550 -0.380 0.000 0.000 0.000 -37.0 -49.0 83.4 0.0
H -2.527 0.109 0.082 0.000 0.000 0.000 -0.1 0.5 -0.3 0.0
H -2.555 -1.598 0.507 0.000 0.000 0.000 -1.4 -1.3 -0.4 0.0
H -2.219 -0.384 1.759 0.000 0.000 0.000 0.7 -1.0 -1.6 0.0
H -0.050 -1.658 2.232 0.000 0.000 0.000 -0.4 0.1 -0.9 0.0
H 0.909 -2.133 0.813 0.000 0.000 0.000 2.6 -0.3 0.0 0.0
H -0.720 -2.757 1.012 0.000 0.000 0.000 -0.3 -1.0 0.0 0.0
H -0.158 0.816 1.692 0.000 0.000 0.000 2.7 -4.1 5.6 0.0
H 2.016 1.290 0.854 0.000 0.000 0.000 -0.1 -0.5 1.0 0.0
H 2.046 -0.457 0.859 0.000 0.000 0.000 -0.2 0.3 4.3 0.0
H 2.573 1.050 -1.425 0.000 0.000 0.000 -21.3 9.5 -8.7 0.0
H 1.825 -0.534 -1.560 0.000 0.000 0.000 13.5 -6.0 6.2 0.0
H 0.554 1.869 -2.359 0.000 0.000 0.000 -26.4 -156.1 153.8 0.0
H -0.598 -0.572 -1.674 0.000 0.000 0.000 -31.7 -38.8 -25.4 0.0
H -1.390 1.684 -0.544 0.000 0.000 0.000 0.7 -1.4 -1.2 0.0
H 0.093 2.508 -0.063 0.000 0.000 0.000 8.8 -5.7 -15.5 0.0

Sum of the work: 31.5 kJ/mol. Energy above the relaxed shape: 33.4 kJ/mol